**Reaction thermochemistry, calculated (isolated molecules, 298.15 K, ±3 kJ/mol)**

reaction: reaction enthalpy (kJ/mol); Gibbs energy of reaction (kJ/mol)
CC(=O)c1nnco1 + O = CC(O)(O)c1nnco1: -21; 28
CC(=O)c1nnco1 + C = CC=O + Cc1nnco1: 14; 6
CC(=O)c1nnco1 + O[N+](=O)[O-] = CC(=O)c1nnc([N+](=O)[O-])o1 + O: -59; -54
CC(=O)c1nnco1 + C#N = CC(O)(C#N)c1nnco1: -35; 13
CC(=O)c1nnco1 + CN = CN=C(C)c1nnco1 + O: -15; -11
CC(=O)c1nnco1 + CO = COC(C)(O)c1nnco1: -37; 19
CC(=O)c1nnco1 + [H][H] = CC(O)c1nnco1: -69; -32
CC(=O)c1nnco1 + ClCl = CC(=O)c1nnc(Cl)o1 + Cl: -101; -99